# Electron affinities of radicals, calculated (isolated molecules, 298.15 K, ±2 kJ/mol)

radical	anion	electron affinity (kJ/mol)
CN(C)N1CC([S])CC1=O	CN(C)N1CC([S-])CC1=O	247.6
CN(C)N1CC(S)[CH]C1=O	CN(C)N1CC(S)[CH-]C1=O	197.2